Relaxed molecules, computed positions (Å). Atoms in the order of the SMILES, hydrogens last

15
C5H7BrO2
C -0.346 2.006 -0.780
C 0.885 1.566 -0.557
Br 2.393 2.443 -1.296
C 1.276 0.381 0.278
O 0.156 -0.315 0.777
C -0.436 -1.168 -0.130
C -1.289 -2.081 0.327
O -1.598 -2.233 1.643
H -1.180 1.482 -0.336
H -0.534 2.875 -1.391
H 1.846 0.722 1.141
H 1.916 -0.285 -0.306
H -0.206 -1.041 -1.177
H -1.804 -2.763 -0.329
H -1.078 -1.589 2.135

Bonds of each atom but hydrogen, with their lengths:
C1: C2 1.326, H9 1.080, H10 1.079
C2: C1 1.326, Br3 1.895, C4 1.501
Br3: C2 1.895
C4: C2 1.501, O5 1.410, H11 1.089, H12 1.093
O5: C4 1.410, C6 1.379
C6: O5 1.379, C7 1.330, H13 1.079
C7: C6 1.330, O8 1.360, H14 1.077
O8: C7 1.360, H15 0.963

Double bonds: C1=C2, C6=C7

SMILES: C=C(Br)CO/C=C\O


21
C4H9O6PS
C -1.090 -2.010 1.344
S -2.506 -2.157 0.235
C -1.757 -1.690 -1.312
O -1.472 -0.272 -1.374
C -0.223 0.098 -1.120
O 0.714 -0.654 -0.981
C -0.140 1.605 -1.011
O 1.155 2.030 -0.645
P 1.710 1.570 0.781
O 0.626 1.204 1.688
O 2.808 0.508 0.456
O 2.622 2.763 1.238
H -0.767 -0.977 1.451
H -1.430 -2.373 2.311
H -0.268 -2.629 0.996
H -0.838 -2.241 -1.494
H -2.486 -1.878 -2.093
H -0.885 1.927 -0.283
H -0.367 2.048 -1.977
H 2.416 -0.170 -0.116
H 2.181 3.296 1.906

Bonds of each atom but hydrogen, with their lengths:
C1: S2 1.805, H13 1.088, H14 1.087, H15 1.086
S2: C1 1.805, C3 1.781
C3: S2 1.781, O4 1.448, H16 1.087, H17 1.085
O4: C3 1.448, C5 1.327
C5: O4 1.327, O6 1.209, C7 1.513
O6: C5 1.209
C7: C5 1.513, O8 1.411, H18 1.090, H19 1.087
O8: C7 1.411, P9 1.598
P9: O8 1.598, O10 1.460, O11 1.562, O12 1.570
O10: P9 1.460
O11: P9 1.562, H20 0.970
O12: P9 1.570, H21 0.962

Double bonds: C5=O6, P9=O10

SMILES: CSCOC(=O)COP(=O)(O)O